Bonds broken and formed (computed, isolated molecules, 298.15 K, bond dissociation enthalpies in kcal/mol, ±0.6 kcal/mol):

CN(C)C(NC(=O)c1ccccc1)C(N)=O + CCl (chloromethane) → CNC(=O)c1ccccc1 + CN(C)C(Cl)C(N)=O; broken N-C in CN(C)C(NC(=O)c1ccccc1)C(N)=O 88.4, C-Cl in CCl (chloromethane) 83.6; formed N-C in CNC(=O)c1ccccc1 93.2, C-Cl in CN(C)C(Cl)C(N)=O 74.5; ΔH 172.0 - 167.7 = 4.3 kcal/mol

C#CCNS(=O)(=O)CO + OO (hydrogen peroxide) → O=S(=O)(O)CO + C#CCNO; broken S-N in C#CCNS(=O)(=O)CO 73.3, O-O in OO (hydrogen peroxide) 50.1; formed S-O in O=S(=O)(O)CO 89.2, N-O in C#CCNO 63.3; ΔH 123.4 - 152.5 = -29.1 kcal/mol

CS(=O)(=O)c1cnc(C=O)cn1 + C (methane) → CC=O (acetaldehyde) + CS(=O)(=O)c1cnccn1; broken C-C in CS(=O)(=O)c1cnc(C=O)cn1 92.4, C-H in C (methane) 104.7; formed C-C in CC=O (acetaldehyde) 84.4, C-H in CS(=O)(=O)c1cnccn1 108.1; ΔH 197.1 - 192.5 = 4.6 kcal/mol

Nc1cccc(C(=O)OCC=O)c1 + N (ammonia) → NN (hydrazine) + O=CCOC(=O)c1ccccc1; broken N-C in Nc1cccc(C(=O)OCC=O)c1 104.9, N-H in N (ammonia) 107.2; formed N-N in NN (hydrazine) 65.4, C-H in O=CCOC(=O)c1ccccc1 113.1; ΔH 212.1 - 178.5 = 33.6 kcal/mol

CC(=O)C1=CC1C + BrBr (bromine) → CC(=O)Br + CC1C=C1Br; broken C-C in CC(=O)C1=CC1C 92.1, Br-Br in BrBr (bromine) 46.0; formed C-Br in CC(=O)Br 69.3, C-Br in CC1C=C1Br 76.4; ΔH 138.1 - 145.7 = -7.6 kcal/mol